Calculated enthalpies of isomers (gas phase, 298.15 K):

**C10H13N3O2 (±0.7 kcal/mol)**

isomer	relative enthalpy (kcal/mol)
O=C(OC1CCCCC1)c1cnnnc1	18.9
COC(=O)c1nnc2c(n1)CCCCC2	4.8
O=C(O[C@]12CCC[C@H]1CC2)n1cncn1	0.0

**C10H7NS (±0.5 kcal/mol)**

isomer	relative enthalpy (kcal/mol)
N#Cc1ccc(C2=C[C@H]2S)cc1	25.0
N#Cc1ccc(C#CCS)cc1	10.2
C#Cc1c[nH]c2cc(S)ccc12	1.3
C#Cc1cc2cccc(S)c2[nH]1	0.0
C#Cc1cccc2cc(S)[nH]c12	0.0

**C4H4F3NOS (±0.2 kcal/mol)**

isomer	relative enthalpy (kcal/mol)
O=C(CC(F)(F)F)/N=C\S	0.3
O=C(CC(F)(F)F)/N=C/S	0.0